Reaction enthalpies from bond strengths, computed (gas phase, 298.15 K, bond dissociation enthalpies in kcal/mol, machine-learned potential, ±0.6 kcal/mol)

NC(=O)CC#CCc1ccccc1 + chloromethane, CCl -> methane, C + NC(=O)CC#CCc1cccc(Cl)c1
Broken: H-C in NC(=O)CC#CCc1ccccc1 112.7, C-Cl in chloromethane, CCl 83.6
Formed: H-C in methane, C 104.7, C-Cl in NC(=O)CC#CCc1cccc(Cl)c1 96.9
ΔH = 196.3 - 201.6 = -5.3 kcal/mol